Relaxed molecules, computed positions (Å). Atoms in the order of the SMILES, hydrogens last

atom x y z
C1 4.099 1.481 -1.623
O2 3.137 1.953 -0.670
C3 2.021 1.219 -0.607
O4 1.810 0.234 -1.283
N5 1.178 1.752 0.327
C6 -0.080 1.288 0.713
S7 -0.897 2.110 1.898
N8 -0.521 0.203 0.080
C9 -1.791 -0.409 0.380
C10 -1.923 -1.329 1.612
C11 -2.831 -2.235 0.748
C12 -2.198 -1.594 -0.508
H13 4.399 0.464 -1.384
H14 4.939 2.161 -1.538
H15 3.681 1.509 -2.625
H16 1.484 2.571 0.824
H17 0.094 -0.214 -0.608
H18 -2.558 0.364 0.404
H19 -2.323 -0.890 2.520
H20 -0.970 -1.813 1.824
H21 -2.730 -3.310 0.867
H22 -3.879 -1.961 0.848
H23 -1.317 -2.156 -0.822
H24 -2.826 -1.392 -1.372

Bonds of each atom but hydrogen, with their lengths:
C1: O2 1.434, H13 1.087, H14 1.084, H15 1.086
O2: C1 1.434, C3 1.337
C3: O2 1.337, O4 1.213, N5 1.366
O4: C3 1.213
N5: C3 1.366, C6 1.395, H16 1.006
C6: N5 1.395, S7 1.658, N8 1.331
S7: C6 1.658
N8: C6 1.331, C9 1.441, H17 1.013
C9: N8 1.441, C10 1.543, C12 1.536, H18 1.089
C10: C9 1.543, C11 1.547, H19 1.085, H20 1.090
C11: C10 1.547, C12 1.546, H21 1.086, H22 1.088
C12: C9 1.536, C11 1.546, H23 1.091, H24 1.087

Double bonds: C3=O4, C6=S7

SMILES: COC(=O)NC(=S)NC1CCC1

atom x y z
C1 1.139 -2.343 -1.494
C2 1.122 -1.154 -1.289
C3 1.070 0.279 -0.993
C4 0.876 0.552 0.482
C5 0.110 1.768 0.918
C6 -0.468 0.395 1.140
C7 -1.675 -0.048 0.364
O8 -1.761 -1.456 0.246
H9 1.161 -3.387 -1.686
H10 1.994 0.749 -1.334
H11 0.263 0.729 -1.573
H12 1.723 0.271 1.093
H13 0.461 2.328 1.770
H14 -0.340 2.365 0.137
H15 -0.442 0.022 2.155
H16 -1.689 0.430 -0.622
H17 -2.580 0.264 0.883
H18 -0.962 -1.761 -0.197

Bonds of each atom but hydrogen, with their lengths:
C1: C2 1.207, H9 1.062
C2: C1 1.207, C3 1.464
C3: C2 1.464, C4 1.513, H10 1.091, H11 1.091
C4: C3 1.513, C5 1.502, C6 1.505, H12 1.082
C5: C4 1.502, C6 1.506, H13 1.078, H14 1.081
C6: C4 1.505, C5 1.506, C7 1.502, H15 1.082
C7: C6 1.502, O8 1.416, H16 1.096, H17 1.089
O8: C7 1.416, H18 0.963

Triple bond: C1#C2

SMILES: C#CC[C@H]1C[C@H]1CO